Geometry (calculated, gas phase, Å, at the energy minimum)

**CC(=O)NC/C=C/CC#N, C7H10N2O**

Rotational constants (GHz): 2.541, 0.584, 0.578

20
C7H10N2O
C -1.940 0.953 -2.481
C -1.526 0.035 -1.359
O -1.109 -1.092 -1.564
N -1.661 0.535 -0.101
C -1.160 -0.211 1.041
C 0.325 -0.060 1.201
C 1.179 -1.023 0.867
C 2.678 -0.921 0.951
C 3.139 0.363 1.476
N 3.478 1.386 1.893
H -2.676 0.441 -3.095
H -2.353 1.897 -2.133
H -1.068 1.151 -3.101
H -1.898 1.504 0.011
H -1.414 -1.257 0.883
H -1.683 0.142 1.928
H 0.693 0.894 1.562
H 0.802 -1.960 0.476
H 3.078 -1.713 1.585
H 3.116 -1.063 -0.038

**CC(=O)NC/C=C\CC#N, C7H10N2O**

Rotational constants (GHz): 1.575, 1.267, 0.868

20
C7H10N2O
C -2.168 -1.223 -1.069
C -1.309 -0.912 0.128
O -1.748 -0.348 1.119
N -0.002 -1.275 0.021
C 0.975 -0.994 1.056
C 2.028 -0.001 0.626
C 1.786 1.268 0.298
C 0.421 1.908 0.331
C -0.196 1.902 -0.998
N -0.675 1.864 -2.050
H -1.723 -1.969 -1.723
H -3.136 -1.570 -0.719
H -2.311 -0.303 -1.633
H 0.313 -1.659 -0.852
H 1.452 -1.924 1.362
H 0.405 -0.621 1.906
H 3.048 -0.359 0.566
H 2.603 1.893 -0.038
H 0.495 2.942 0.665
H -0.257 1.381 1.005